Bond strengths, computed (isolated molecules, 298.15 K, some bonds left out, ±1.9 kJ/mol)

N#Cc1cnco1

bond	radicals formed	bond dissociation enthalpy (kJ/mol)
C-C	[C]#N + [c]1cnco1	579
C-H	N#Cc1[c]nco1 + [H]	503
C-H	N#Cc1cn[c]o1 + [H]	502

OC(CS)C(O)C1CC1

bond	radicals formed	bond dissociation enthalpy (kJ/mol)
C-H	OC(CS)C(O)C1[CH]C1 + [H]	456
O-H	[O]C(CS)C(O)C1CC1 + [H]	453
C-H	OC(CS)C(O)[C]1CC1 + [H]	451
O-H	[O]C(C(O)CS)C1CC1 + [H]	444
C-O	[OH] + OC([CH]CS)C1CC1	408
C-H	OC([CH]S)C(O)C1CC1 + [H]	401
C-O	OC([CH]C1CC1)CS + [OH]	400
C-C	O[CH]C(O)CS + [CH]1CC1	398
C-H	O[C](CS)C(O)C1CC1 + [H]	387
C-H	O[C](C(O)CS)C1CC1 + [H]	386
S-H	OC(C[S])C(O)C1CC1 + [H]	365
C-C	O[CH]CS + O[CH]C1CC1	349
C-C	O[CH]C(O)C1CC1 + [CH2]S	343
C-S	[CH2]C(O)C(O)C1CC1 + [SH]	321

ClC1COCSC1

bond	radicals formed	bond dissociation enthalpy (kJ/mol)
C-H	Cl[C]1COCSC1 + [H]	411
C-H	ClC1[CH]SCOC1 + [H]	396
C-H	ClC1CO[CH]SC1 + [H]	390
C-Cl	[Cl] + [CH]1COCSC1	358

Cc1csc(C=O)n1

bond	radicals formed	bond dissociation enthalpy (kJ/mol)
C-H	Cc1[c]sc(C=O)n1 + [H]	494
C-C	[CH3] + O=Cc1n[c]cs1	450
C-C	Cc1cs[c]n1 + [CH]=O	408
C-H	Cc1csc([C]=O)n1 + [H]	388
C-H	[CH2]c1csc(C=O)n1 + [H]	383

ClCC1C=CNC=C1

bond	radicals formed	bond dissociation enthalpy (kJ/mol)
C-H	ClCC1[C]=CNC=C1 + [H]	477
C-H	ClCC1C=[C]NC=C1 + [H]	469
C-H	Cl[CH]C1C=CNC=C1 + [H]	411
C-Cl	[Cl] + [CH2]C1C=CNC=C1	362
N-H	ClCC1C=C[N]C=C1 + [H]	346
C-H	ClC[C]1C=CNC=C1 + [H]	296
C-C	[CH2]Cl + [CH]1C=CNC=C1	257

Fc1ccc(Br)o1

bond	radicals formed	bond dissociation enthalpy (kJ/mol)
C-F	[F] + Brc1cc[c]o1	545
C-H	Fc1[c]cc(Br)o1 + [H]	510
C-H	Fc1c[c]c(Br)o1 + [H]	507
C-Br	Fc1cc[c]o1 + [Br]	360